## Reaction thermochemistry, calculated (isolated molecules, 298.15 K, ±0.03 eV)

reaction: type; reaction enthalpy (eV)
- COc1cc(N)cc(SC)c1 + O[N+](=O)[O-] → COc1cc(N)cc(SC)c1[N+](=O)[O-] + O: nitration of the aromatic ring with nitric acid; -1.011
- N#CCCC(CN)C1CC1 + O → NCC(CCC(N)=O)C1CC1: addition of water to the C≡N bond; -0.733
- CC#CC(C)=NO + [H][H] → CC#CC(C)NO: hydrogenation of the C=N bond; -0.473
- CC(C)(C)CC=CCON=O + Br → CC(C)(C)CC(Br)CCON=O: addition of hydrogen bromide to the C=C bond; -0.686
- C=CCC(=O)C(C)=O + [H][H] → C=CCC(=O)C(C)O: hydrogenation of the C=O bond; -0.824